## Computed effects of one substituent (isolated molecules, 298.15 K, ±2 kJ/mol)

### Bond dissociation enthalpy

substituent      molecule                         product                             bond dissociation enthalpy (kJ/mol)
acetyl           CC(=O)c1ccc(ON=O)cc1             CC(=O)c1[c]cc(ON=O)cc1 + [H]        469
isopropyl        CC(C)c1ccc(ON=O)cc1              CC(C)c1[c]cc(ON=O)cc1 + [H]         469
aminomethyl      NCc1ccc(ON=O)cc1                 NCc1[c]cc(ON=O)cc1 + [H]            472
H                nitrosooxybenzene, O=NOc1ccccc1  O=NOc1c[c]ccc1 + [H]                472
ethynyl          C#Cc1ccc(ON=O)cc1                C#Cc1[c]cc(ON=O)cc1 + [H]           478
trifluoromethyl  O=NOc1ccc(C(F)(F)F)cc1           O=NOc1c[c]c(C(F)(F)F)cc1 + [H]      478
cyano            N#Cc1ccc(ON=O)cc1                N#Cc1[c]cc(ON=O)cc1 + [H]           480
nitro            O=NOc1ccc([N+](=O)[O-])cc1       O=NOc1c[c]c([N+](=O)[O-])cc1 + [H]  484

substituent        molecule                              product                                      bond dissociation enthalpy (kJ/mol)
trifluoromethoxy   O=C(COC(F)(F)F)C(=O)C[N+](=O)[O-]     O=[C]C(=O)COC(F)(F)F + [CH2][N+](=O)[O-]     326
acetyl             CC(=O)CC(=O)C(=O)C[N+](=O)[O-]        CC(=O)CC(=O)[C]=O + [CH2][N+](=O)[O-]        329
4-chlorophenyl     O=C(Cc1ccc(Cl)cc1)C(=O)C[N+](=O)[O-]  O=[C]C(=O)Cc1ccc(Cl)cc1 + [CH2][N+](=O)[O-]  332
H                  CC(=O)C(=O)C[N+](=O)[O-]              CC(=O)[C]=O + [CH2][N+](=O)[O-]              333
cyclobutyl         O=C(CC1CCC1)C(=O)C[N+](=O)[O-]        O=[C]C(=O)CC1CCC1 + [CH2][N+](=O)[O-]        333
dimethylphosphino  CP(C)CC(=O)C(=O)C[N+](=O)[O-]         CP(C)CC(=O)[C]=O + [CH2][N+](=O)[O-]         335

### Proton affinity

substituent        molecule                    product                         proton affinity (kJ/mol)
cyano              CC(C)COC(=O)CC#N            CC(C)C[OH+]C(=O)CC#N            731
nitrooxy           CC(C)COC(=O)CO[N+](=O)[O-]  CC(C)C[OH+]C(=O)CO[N+](=O)[O-]  738
trifluoromethyl    CC(C)COC(=O)CC(F)(F)F       CC(C)C[OH+]C(=O)CC(F)(F)F       744
fluoro             CC(C)COC(=O)CF              CC(C)C[OH+]C(=O)CF              750
chloro             CC(C)COC(=O)CCl             CC(C)C[OH+]C(=O)CCl             757
bromo              CC(C)COC(=O)CBr             CC(C)C[OH+]C(=O)CBr             758
H                  CC(=O)OCC(C)C               CC(=O)[OH+]CC(C)C               765
vinyl              C=CCC(=O)OCC(C)C            C=CCC(=O)[OH+]CC(C)C            769
azido              CC(C)COC(=O)CN=[N+]=[N-]    CC(C)C[OH+]C(=O)CN=[N+]=[N-]    771
methyl             CCC(=O)OCC(C)C              CCC(=O)[OH+]CC(C)C              774
mercapto           CC(C)COC(=O)CS              CC(C)C[OH+]C(=O)CS              774
hydroxy            CC(C)COC(=O)CO              CC(C)C[OH+]C(=O)CO              775
ethynyl            C#CCC(=O)OCC(C)C            C#CCC(=O)[OH+]CC(C)C            776
ethyl              CCCC(=O)OCC(C)C             CCCC(=O)[OH+]CC(C)C             778
cyclopropyl        CC(C)COC(=O)CC1CC1          CC(C)C[OH+]C(=O)CC1CC1          780
isopropyl          CC(C)COC(=O)CC(C)C          CC(C)C[OH+]C(=O)CC(C)C          784
tert-butyl         CC(C)COC(=O)CC(C)(C)C       CC(C)C[OH+]C(=O)CC(C)(C)C       789
methylthio         CSCC(=O)OCC(C)C             CSCC(=O)[OH+]CC(C)C             792
2-thienyl          CC(C)COC(=O)Cc1cccs1        CC(C)C[OH+]C(=O)Cc1cccs1        796
methoxy            COCC(=O)OCC(C)C             COCC(=O)[OH+]CC(C)C             796
phenyl             CC(C)COC(=O)Cc1ccccc1       CC(C)C[OH+]C(=O)Cc1ccccc1       801
methylperoxy       COOCC(=O)OCC(C)C            COOCC(=O)[OH+]CC(C)C            802
dimethylphosphino  CC(C)COC(=O)CP(C)C          CC(C)C[OH+]C(=O)CP(C)C          804
benzyl             CC(C)COC(=O)CCc1ccccc1      CC(C)C[OH+]C(=O)CCc1ccccc1      808
hydroxymethyl      CC(C)COC(=O)CCO             CC(C)C[OH+]C(=O)CCO             816